Calculated deprotonation enthalpies (isolated molecules, 298.15 K, from a machine-learned potential, ±0.4 kcal/mol)

CNC1CCOC1

{"ion_formed": "C[N-]C1CCOC1", "atom": "N", "deprotonation_enthalpy_kcal_per_mol": 385.0}

CC(=O)OCCl

{"ion_formed": "[CH2-]C(=O)OCCl", "atom": "C", "deprotonation_enthalpy_kcal_per_mol": 358.7}

CCc1cc(N)on1

{"ion_formed": "CCc1cc([NH-])on1", "atom": "N", "deprotonation_enthalpy_kcal_per_mol": 353.7}